Computed reaction enthalpies from bond strengths (isolated molecules, 298.15 K, bond dissociation enthalpies in kJ/mol, ±2 kJ/mol)

O=C1CC(CO)CN1c1ccccc1 + O → O=C1CC(C(O)O)CN1c1ccccc1 + [H][H]; broken C-H in O=C1CC(CO)CN1c1ccccc1 399.2, O-H in O 496.4; formed C-O in O=C1CC(C(O)O)CN1c1ccccc1 417.6, H-H in [H][H] 435.4; ΔH 895.6 - 853.0 = 42.6 kJ/mol

O=C1CC(Cc2ccccc2)CN1 + [H][H] → O=C1CCCN1 + Cc1ccccc1; broken C-C in O=C1CC(Cc2ccccc2)CN1 318.7, H-H in [H][H] 435.4; formed C-H in O=C1CCCN1 410.2, C-H in Cc1ccccc1 374.7; ΔH 754.1 - 784.9 = -30.8 kJ/mol